Computed bonds broken and formed (isolated molecules, 298.15 K, bond dissociation enthalpies in kJ/mol, from a machine-learned potential, ±2 kJ/mol)

CC(=O)c1ccc2nc(O)[nH]c2c1 + ammonia (N) → hydroxylamine (NO) + CC(=O)c1ccc2nc[nH]c2c1
Broken: O-C in CC(=O)c1ccc2nc(O)[nH]c2c1 508, N-H in ammonia (N) 449
Formed: O-N in hydroxylamine (NO) 266, C-H in CC(=O)c1ccc2nc[nH]c2c1 485
ΔH = 957 - 751 = 206 kJ/mol